Computed deprotonation enthalpies (isolated molecules, 298.15 K, ±0.5 kcal/mol)

O=CCC(F)CO:

ion formed,atom,deprotonation enthalpy (kcal/mol)
O=C[CH-]C(F)CO,C,344.7

O=CCC(O)CCc1ccccc1:

ion formed,atom,deprotonation enthalpy (kcal/mol)
O=C[CH-]C(O)CCc1ccccc1,C,352.3
O=CCC([O-])CCc1ccccc1,O,361.2

O=CCC([SiH3])CCc1ccccc1:

ion formed,atom,deprotonation enthalpy (kcal/mol)
O=C[CH-]C([SiH3])CCc1ccccc1,C,351.8

O=CCC([SiH3])Cc1ccncc1:

ion formed,atom,deprotonation enthalpy (kcal/mol)
O=C[CH-]C([SiH3])Cc1ccncc1,C,348.7

O=CCCCC1CCC1:

ion formed,atom,deprotonation enthalpy (kcal/mol)
O=C[CH-]CCC1CCC1,C,361.1